Bond dissociation enthalpy by substituent (computed, gas phase, 298.15 K, ±0.6 kcal/mol):

| substituent | molecule | product | bond dissociation enthalpy (kcal/mol) |
| --- | --- | --- | --- |
| 4-nitrophenyl | C=CC(O)c1ccc([N+](=O)[O-])cc1 | [CH]=C + O=[N+]([O-])c1ccc([CH]O)cc1 | 83.4 |
| H | C=CCO | [CH]=C + [CH2]O | 97.1 |
| propynyl | C=CC(O)C#CC | [CH]=C + CC#C[CH]O | 84.9 |
| dimethylamino | C=CC(O)N(C)C | [CH]=C + CN(C)[CH]O | 95.4 |
| methyl | C=CC(C)O | [CH]=C + C[CH]O | 97.1 |
| cyclopropyl | C=CC(O)C1CC1 | [CH]=C + O[CH]C1CC1 | 95.9 |
| difluoromethyl | C=CC(O)C(F)F | [CH]=C + O[CH]C(F)F | 98.4 |
| fluoro | C=CC(O)F | [CH]=C + O[CH]F | 101.0 |
| acetamido | C=CC(O)NC(C)=O | [CH]=C + CC(=O)N[CH]O | 95.1 |
| 4-cyanophenyl | C=CC(O)c1ccc(C#N)cc1 | [CH]=C + N#Cc1ccc([CH]O)cc1 | 83.6 |
| ethynyl | C#CC(O)C=C | C#C[CH]O + [CH]=C | 84.7 |
| 4-chlorophenyl | C=CC(O)c1ccc(Cl)cc1 | [CH]=C + O[CH]c1ccc(Cl)cc1 | 84.8 |
| mercapto | C=CC(O)S | [CH]=C + O[CH]S | 94.6 |
| nitro | C=CC(O)[N+](=O)[O-] | [CH]=C + O=[N+]([O-])[CH]O | 89.2 |
| propargyl | C#CCC(O)C=C | C#CC[CH]O + [CH]=C | 97.5 |
| 4-methoxyphenyl | C=CC(O)c1ccc(OC)cc1 | [CH]=C + COc1ccc([CH]O)cc1 | 85.6 |
| trifluoromethoxy | C=CC(O)OC(F)(F)F | [CH]=C + O[CH]OC(F)(F)F | 100.4 |
| 4-aminophenyl | C=CC(O)c1ccc(N)cc1 | [CH]=C + Nc1ccc([CH]O)cc1 | 85.5 |
| methylthio | C=CC(O)SC | [CH]=C + CS[CH]O | 95.0 |
| dimethylphosphino | C=CC(O)P(C)C | [CH]=C + CP(C)[CH]O | 93.8 |
| amino | C=CC(N)O | [CH]=C + N[CH]O | 96.7 |
| methoxycarbonyl | C=CC(O)C(=O)OC | [CH]=C + COC(=O)[CH]O | 85.8 |
| silyl | C=CC(O)[SiH3] | [CH]=C + O[CH][SiH3] | 92.1 |
| 2-oxopropyl | C=CC(O)CC(C)=O | [CH]=C + CC(=O)C[CH]O | 96.4 |
| ethyl | C=CC(O)CC | [CH]=C + CC[CH]O | 97.5 |
| chloro | C=CC(O)Cl | [CH]=C + O[CH]Cl | 97.4 |
| bromo | C=CC(O)Br | [CH]=C + O[CH]Br | 98.2 |
| acetoxy | C=CC(O)OC(C)=O | [CH]=C + CC(=O)O[CH]O | 100.0 |
| methoxy | C=CC(O)OC | [CH]=C + CO[CH]O | 98.6 |
| 2-thienyl | C=CC(O)c1cccs1 | [CH]=C + O[CH]c1cccs1 | 84.1 |
| acetyl | C=CC(O)C(C)=O | [CH]=C + CC(=O)[CH]O | 81.9 |
| carboxymethyl | C=CC(O)CC(=O)O | [CH]=C + O=C(O)C[CH]O | 96.2 |
| 4-(trifluoromethyl)phenyl | C=CC(O)c1ccc(C(F)(F)F)cc1 | [CH]=C + O[CH]c1ccc(C(F)(F)F)cc1 | 84.5 |
| 2-furyl | C=CC(O)c1ccco1 | [CH]=C + O[CH]c1ccco1 | 82.3 |
| allyl | C=CCC(O)C=C | C=CC[CH]O + [CH]=C | 96.6 |
| chloromethyl | C=CC(O)CCl | [CH]=C + O[CH]CCl | 96.0 |
| trimethylsilyl | C=CC(O)[Si](C)(C)C | [CH]=C + C[Si](C)(C)[CH]O | 93.3 |
| aminomethyl | C=CC(O)CN | [CH]=C + NC[CH]O | 96.1 |
| trifluoromethyl | C=CC(O)C(F)(F)F | [CH]=C + O[CH]C(F)(F)F | 97.3 |
| hydroxymethyl | C=CC(O)CO | [CH]=C + O[CH]CO | 96.7 |